# Calculated conformers (isolated molecules, atoms numbered as in the SMILES, hydrogens last, machine-learned potential, ±0.4 kJ/mol)

## CN[C@@H]1C[N@@]1CN[C@H]1C[C@@H](N)[C@H](N(C)C)SC[C@H]2SC[C@H]12

conformer	shape	ΔE (kJ/mol)
1	C1-N2-C3-C4 144°; C4-N5-C6-N7 -82°; N5-C6-N7-C8 -63°; C6-N7-C8-C9 175°; C9-C10-N11-H36 -61°; hydrogen bond N7-H···N11 2.13 Å	0.00
2	C1-N2-C3-C4 147°; C4-N5-C6-N7 40°; N5-C6-N7-C8 -152°; C6-N7-C8-C9 166°; C9-C10-N11-H36 -60°; hydrogen bond N7-H···N11 2.20 Å	5.66

## CN[C@@H]1C[N@@]1CN[C@H]1C[C@H](N)[C@H](N(C)C)SC[C@@H]2SC[C@H]12

conformer	shape	ΔE (kJ/mol)
1	C1-N2-C3-C4 143°; C4-N5-C6-N7 -92°; N5-C6-N7-C8 -64°; C6-N7-C8-C9 132°; C9-C10-N11-H36 -158°; hydrogen bond N11-H···N5 2.13 Å	0.00
2	C1-N2-C3-C4 147°; C4-N5-C6-N7 155°; N5-C6-N7-C8 -173°; C6-N7-C8-C9 -51°; C9-C10-N11-H36 177°	4.92
3	C1-N2-C3-C4 146°; C4-N5-C6-N7 153°; N5-C6-N7-C8 167°; C6-N7-C8-C9 -68°; C9-C10-N11-H36 -75°	7.49
4	C1-N2-C3-C4 151°; C4-N5-C6-N7 -146°; N5-C6-N7-C8 -66°; C6-N7-C8-C9 131°; C9-C10-N11-H36 55°	11.59
5	C1-N2-C3-C4 32°; C4-N5-C6-N7 -84°; N5-C6-N7-C8 -49°; C6-N7-C8-C9 165°; C9-C10-N11-H36 -66°	12.99

## C#CC[C@@H](N=O)c1ccc(C)cc1

conformer	shape	ΔE (kJ/mol)
1	C2-C3-C4-N5 173°; C3-C4-N5-O6 12°; C3-C4-C7-C8 -63°	0.00
2	C2-C3-C4-N5 66°; C3-C4-N5-O6 -124°; C3-C4-C7-C8 123°	0.17
3	C2-C3-C4-N5 -62°; C3-C4-N5-O6 -99°; C3-C4-C7-C8 -78°	6.60
4	C2-C3-C4-N5 -62°; C3-C4-N5-O6 -102°; C3-C4-C7-C8 103°	6.66
5	C2-C3-C4-N5 -55°; C3-C4-N5-O6 -125°; C3-C4-C7-C8 177°	10.32

## COCCc1cccc(OC(F)(F)F)c1

conformer	shape	ΔE (kJ/mol)
1	C1-O2-C3-C4 176°; O2-C3-C4-C5 -68°; C3-C4-C5-C6 -103°; C8-C9-O10-C11 93°; C9-O10-C11-F12 60°	0.00
2	C1-O2-C3-C4 -179°; O2-C3-C4-C5 67°; C3-C4-C5-C6 101°; C8-C9-O10-C11 93°; C9-O10-C11-F12 -60°	0.49
3	C1-O2-C3-C4 180°; O2-C3-C4-C5 179°; C3-C4-C5-C6 89°; C8-C9-O10-C11 177°; C9-O10-C11-F12 -178°	2.43
4	C1-O2-C3-C4 180°; O2-C3-C4-C5 180°; C3-C4-C5-C6 89°; C8-C9-O10-C11 3°; C9-O10-C11-F12 60°	2.50
5	C1-O2-C3-C4 -176°; O2-C3-C4-C5 67°; C3-C4-C5-C6 -85°; C8-C9-O10-C11 172°; C9-O10-C11-F12 65°	2.61

## CC(=O)Nc1cn[nH]c1N

conformer	shape	ΔE (kJ/mol)
1	C1-C2-N4-C5 -179°; C2-N4-C5-C6 142°; N8-C9-N10-H17 -144°; hydrogen bond N10-H···O3 1.97 Å	0.00
2	C1-C2-N4-C5 6°; C2-N4-C5-C6 93°; N8-C9-N10-H17 172°	11.87
3	C1-C2-N4-C5 7°; C2-N4-C5-C6 87°; N8-C9-N10-H17 -55°	12.92
4	C1-C2-N4-C5 180°; C2-N4-C5-C6 0°; N8-C9-N10-H17 -63°	13.89

## FC(F)(F)O/N=C/C=C\Br

conformer	shape	ΔE (kJ/mol)
1	F1-C2-O5-N6 61°; C2-O5-N6-C7 -180°; N6-C7-C8-C9 180°	0.00
2	F1-C2-O5-N6 -180°; C2-O5-N6-C7 180°; N6-C7-C8-C9 0°	19.08